**Calculated interaction energies (isolated molecules, molecules kept rigid in the shapes that they have in contact, zero with the same shapes far apart, ±0.004 eV)**

**C=CS(C)(=O)=O and ClC(Cl)Cl, S···Cl**

distance (Å): interaction energy (eV)
3.79: -0.143
3.99: -0.257
4.19: -0.283
4.39: -0.268
4.59: -0.236
4.89: -0.183
5.19: -0.137
5.69: -0.084
6.19: -0.052
7.19: -0.022
8.19: -0.010
10.19: -0.003

**CC(=O)[O-] and CSSC, O···H**

1.68: -0.498
1.88: -0.642
2.08: -0.675
2.28: -0.655
2.48: -0.611
2.78: -0.532
3.08: -0.454
3.58: -0.345
4.08: -0.264
5.08: -0.166
6.08: -0.114
8.08: -0.064

**O=C/C=C/[SiH3] and N, O···H**

1.84: -0.092
2.04: -0.176
2.24: -0.195
2.44: -0.185
2.64: -0.163
2.94: -0.127
3.24: -0.096
3.74: -0.060
4.24: -0.038
5.24: -0.018
6.24: -0.010
8.24: -0.004

**C and C=C, C···C**

3.43: -0.007
3.63: -0.028
3.83: -0.032
4.03: -0.030
4.23: -0.025
4.53: -0.018
4.83: -0.012
5.33: -0.007
5.83: -0.004
6.83: -0.002
7.83: -0.001
9.83: 0.000